Calculated bond dissociation enthalpy by substituent (gas phase, 298.15 K, machine-learned potential, ±0.02 eV)

substituent,molecule,product,bond dissociation enthalpy (eV)
benzyl,NCCCCCCCc1ccccc1,NCC[CH]CCCCc1ccccc1 + [H],4.240
methylthio,CSCCCCCCN,CSCCC[CH]CCN + [H],4.245
ethyl,CCCCCCCCN,CCCCC[CH]CCN + [H],4.266
dimethylamino,CN(C)CCCCCCN,CN(C)CCC[CH]CCN + [H],4.270
aminomethyl,NCCCCCCCN,NCC[CH]CCCCN + [H],4.276
hydroxymethyl,NCCCCCCCO,NCC[CH]CCCCO + [H],4.278
formyl,NCCCCCCC=O,NCC[CH]CCCC=O + [H],4.291
mercapto,NCCCCCCS,NCC[CH]CCCS + [H],4.296